## Calculated conformers (gas phase, atoms numbered as in the SMILES, hydrogens last, machine-learned potential, ±0.1 kcal/mol)

### CN(C)COC(=O)c1n[nH]nc1CC(F)(F)CN

conformer	shape	energy above the lowest (kcal/mol)
1	C1-N2-C4-O5 -65°; N2-C4-O5-C6 178°; C4-O5-C6-O7 0°; O5-C6-C8-N9 2°; N11-C12-C13-C14 -84°; hydrogen bond N18-H···O7 2.12 Å	0.00
2	C1-N2-C4-O5 -65°; N2-C4-O5-C6 -175°; C4-O5-C6-O7 -1°; O5-C6-C8-N9 -10°; N11-C12-C13-C14 85°	1.62
3	C1-N2-C4-O5 66°; N2-C4-O5-C6 177°; C4-O5-C6-O7 4°; O5-C6-C8-N9 -165°; N11-C12-C13-C14 -93°	1.80
4	C1-N2-C4-O5 -65°; N2-C4-O5-C6 179°; C4-O5-C6-O7 0°; O5-C6-C8-N9 11°; N11-C12-C13-C14 -92°	2.06
5	C1-N2-C4-O5 -65°; N2-C4-O5-C6 -171°; C4-O5-C6-O7 -1°; O5-C6-C8-N9 -172°; N11-C12-C13-C14 -87°	2.48

### C[Si](C)(C)[C@H]1C[C@H](Cl)CN[C@H]1S

conformer	shape	energy above the lowest (kcal/mol)
1	C1-Si2-C5-C6 -46°; N10-C11-S12-H30 -49°; Si2 on C5 equatorial; Cl8 on C7 axial; S12 on C11 axial	0.00
2	C1-Si2-C5-C6 -166°; N10-C11-S12-H30 -154°; Si2 on C5 equatorial; Cl8 on C7 axial; S12 on C11 axial	1.65
3	C1-Si2-C5-C6 -168°; N10-C11-S12-H30 91°; Si2 on C5 equatorial; Cl8 on C7 axial; S12 on C11 axial	2.02
4	C1-Si2-C5-C6 146°; N10-C11-S12-H30 55°; Si2 on C5 axial; Cl8 on C7 equatorial; S12 on C11 equatorial	2.44
5	C1-Si2-C5-C6 143°; N10-C11-S12-H30 -158°; Si2 on C5 axial; Cl8 on C7 equatorial; S12 on C11 equatorial	3.05

### C[Si](C)(C)[C@H]1C[C@H](Cl)CN[C@@H]1S

conformer	shape	energy above the lowest (kcal/mol)
1	C1-Si2-C5-C6 69°; N10-C11-S12-H30 -76°; Si2 on C5 axial; Cl8 on C7 equatorial; S12 on C11 axial	0.00
2	C1-Si2-C5-C6 -53°; N10-C11-S12-H30 159°; Si2 on C5 axial; Cl8 on C7 equatorial; S12 on C11 axial	0.77
3	C1-Si2-C5-C6 35°; N10-C11-S12-H30 -160°; Si2 on C5 axial; Cl8 on C7 equatorial; S12 on C11 axial	3.42
4	C1-Si2-C5-C6 -178°; N10-C11-S12-H30 -75°	3.47
5	C1-Si2-C5-C6 -180°; N10-C11-S12-H30 53°	4.68

### C[Si](C)(C)[C@H]1C[C@@H](Cl)CN[C@@H]1S

conformer	shape	energy above the lowest (kcal/mol)
1	C1-Si2-C5-C6 -83°; N10-C11-S12-H30 51°; Si2 on C5 equatorial; Cl8 on C7 equatorial; S12 on C11 equatorial	0.00
2	C1-Si2-C5-C6 153°; N10-C11-S12-H30 76°; Si2 on C5 equatorial; Cl8 on C7 equatorial; S12 on C11 equatorial	1.56
3	C1-Si2-C5-C6 34°; N10-C11-S12-H30 -91°; Si2 on C5 equatorial; Cl8 on C7 equatorial; S12 on C11 equatorial	1.71
4	C1-Si2-C5-C6 30°; N10-C11-S12-H30 49°; Si2 on C5 axial; Cl8 on C7 axial; S12 on C11 axial	2.62
5	C1-Si2-C5-C6 30°; N10-C11-S12-H30 -166°; Si2 on C5 axial; Cl8 on C7 axial; S12 on C11 axial	4.04

### CC(C)(C)CC(=O)O/N=C\CCO

conformer	shape	energy above the lowest (kcal/mol)
1	C1-C2-C5-C6 -58°; C2-C5-C6-O7 -78°; C5-C6-O8-N9 -173°; C6-O8-N9-C10 -168°; N9-C10-C11-C12 -87°	0.00
2	C1-C2-C5-C6 66°; C2-C5-C6-O7 -79°; C5-C6-O8-N9 -178°; C6-O8-N9-C10 177°; N9-C10-C11-C12 -86°	0.44
3	C1-C2-C5-C6 65°; C2-C5-C6-O7 -79°; C5-C6-O8-N9 -180°; C6-O8-N9-C10 167°; N9-C10-C11-C12 85°	0.63
4	C1-C2-C5-C6 -56°; C2-C5-C6-O7 -78°; C5-C6-O8-N9 -176°; C6-O8-N9-C10 -180°; N9-C10-C11-C12 -82°	0.86
5	C1-C2-C5-C6 65°; C2-C5-C6-O7 -77°; C5-C6-O8-N9 -175°; C6-O8-N9-C10 -178°; N9-C10-C11-C12 80°	1.00

### CC(=O)N[C@H]1CCN[C@H]2CCCC[C@@]21CCCc1ccno1

conformer	shape	energy above the lowest (kcal/mol)
1	C1-C2-N4-C5 -176°; C2-N4-C5-C6 131°; C13-C14-C15-C16 -40°; C14-C15-C16-C17 -179°; C15-C16-C17-C18 -178°; N4 on C5 equatorial; C10 on C9 equatorial; C13 on C14 equatorial; C15 on C14 axial; N8 on C9 equatorial; C15 on C14 axial; C5 on C14 equatorial	0.00
2	C1-C2-N4-C5 -177°; C2-N4-C5-C6 132°; C13-C14-C15-C16 -63°; C14-C15-C16-C17 91°; C15-C16-C17-C18 -89°; N4 on C5 equatorial; C10 on C9 equatorial; C13 on C14 equatorial; C15 on C14 axial; N8 on C9 equatorial; C15 on C14 axial; C5 on C14 equatorial	2.63
3	C1-C2-N4-C5 -179°; C2-N4-C5-C6 121°; C13-C14-C15-C16 -72°; C14-C15-C16-C17 166°; C15-C16-C17-C18 177°	3.89
4	C1-C2-N4-C5 -177°; C2-N4-C5-C6 124°; C13-C14-C15-C16 68°; C14-C15-C16-C17 -166°; C15-C16-C17-C18 -56°	4.86
5	C1-C2-N4-C5 180°; C2-N4-C5-C6 80°; C13-C14-C15-C16 180°; C14-C15-C16-C17 177°; C15-C16-C17-C18 -61°	5.27